Conformers (calculated, isolated molecules, atoms numbered as in the SMILES, hydrogens last, from a machine-learned potential, ±0.004 eV)

CN(C)[C@H]1CC[C@H](CO)CC1

conformer: shape | ΔE (eV)
1: C1-N2-C4-C5 -179°; C6-C7-C8-O9 176°; C7-C8-O9-H26 -179°; N2 on C4 equatorial; C8 on C7 equatorial | 0.000
2: C1-N2-C4-C5 59°; C6-C7-C8-O9 178°; C7-C8-O9-H26 -62°; N2 on C4 equatorial; C8 on C7 equatorial | 0.002
3: C1-N2-C4-C5 161°; C6-C7-C8-O9 177°; C7-C8-O9-H26 -65°; N2 on C4 equatorial; C8 on C7 equatorial | 0.003
4: C1-N2-C4-C5 -52°; C6-C7-C8-O9 62°; C7-C8-O9-H26 61° | 0.235
5: C1-N2-C4-C5 -52°; C6-C7-C8-O9 66°; C7-C8-O9-H26 -179° | 0.237

C[C@@H](NC(=O)c1ncccn1)Oc1scnc1Br

1: C1-C2-N3-C4 -148°; C2-N3-C4-O5 12°; N3-C4-C6-N7 -2°; C1-C2-O12-C13 -177°; C2-O12-C13-S14 -80° | 0.000
2: C1-C2-N3-C4 -144°; C2-N3-C4-O5 7°; N3-C4-C6-N7 4°; C1-C2-O12-C13 172°; C2-O12-C13-S14 95° | 0.050
3: C1-C2-N3-C4 60°; C2-N3-C4-O5 -10°; N3-C4-C6-N7 -6°; C1-C2-O12-C13 -174°; C2-O12-C13-S14 107°; hydrogen bond N3-H···N7 2.13 Å | 0.145
4: C1-C2-N3-C4 59°; C2-N3-C4-O5 -11°; N3-C4-C6-N7 174°; C1-C2-O12-C13 -157°; C2-O12-C13-S14 122° | 0.151

CC(=O)[C@@]1(CN)NC[C@@H](OC(F)(F)F)c2cnccc21

1: C1-C2-C4-C5 -165°; C2-C4-C5-N6 64°; C4-C5-N6-H26 -82°; C8-C9-O10-C11 -105°; C9-O10-C11-F12 57° | 0.000
2: C1-C2-C4-C5 -159°; C2-C4-C5-N6 63°; C4-C5-N6-H26 47°; C8-C9-O10-C11 -105°; C9-O10-C11-F12 -63° | 0.087
3: C1-C2-C4-C5 49°; C2-C4-C5-N6 50°; C4-C5-N6-H26 176°; C8-C9-O10-C11 -108°; C9-O10-C11-F12 57°; hydrogen bond N7-H···O3 2.01 Å | 0.096
4: C1-C2-C4-C5 -172°; C2-C4-C5-N6 71°; C4-C5-N6-H26 166°; C8-C9-O10-C11 -104°; C9-O10-C11-F12 176°; hydrogen bond N7-H···N6 2.24 Å | 0.103
5: C1-C2-C4-C5 -178°; C2-C4-C5-N6 66°; C4-C5-N6-H26 65°; C8-C9-O10-C11 -102°; C9-O10-C11-F12 57° | 0.152

CC(=O)[C@@]1(CN)NC[C@H](OC(F)(F)F)c2cnccc21

1: C1-C2-C4-C5 -55°; C2-C4-C5-N6 177°; C4-C5-N6-H26 72°; C8-C9-O10-C11 104°; C9-O10-C11-F12 -177°; hydrogen bond N7-H···N6 2.27 Å | 0.000
2: C1-C2-C4-C5 -95°; C2-C4-C5-N6 175°; C4-C5-N6-H26 74°; C8-C9-O10-C11 70°; C9-O10-C11-F12 -79°; hydrogen bond N7-H···N6 2.23 Å | 0.007
3: C1-C2-C4-C5 -168°; C2-C4-C5-N6 64°; C4-C5-N6-H26 65°; C8-C9-O10-C11 105°; C9-O10-C11-F12 -177° | 0.030
4: C1-C2-C4-C5 -157°; C2-C4-C5-N6 60°; C4-C5-N6-H26 -66°; C8-C9-O10-C11 105°; C9-O10-C11-F12 -178° | 0.054
5: C1-C2-C4-C5 106°; C2-C4-C5-N6 -44°; C4-C5-N6-H26 85°; C8-C9-O10-C11 102°; C9-O10-C11-F12 -56° | 0.086

O[C@@H](COc1ccccc1)c1ccncc1

1: H17-O1-C2-C3 48°; O1-C2-C3-O4 -59°; C2-C3-O4-C5 175°; C3-O4-C5-C6 2°; O1-C2-C11-C12 -21° | 0.000
2: H17-O1-C2-C3 45°; O1-C2-C3-O4 -56°; C2-C3-O4-C5 -81°; C3-O4-C5-C6 177°; O1-C2-C11-C12 159° | 0.051
3: H17-O1-C2-C3 -55°; O1-C2-C3-O4 64°; C2-C3-O4-C5 -179°; C3-O4-C5-C6 2°; O1-C2-C11-C12 24° | 0.081

CCC(=O)C[C@@H](O)C(C)=O

1: C1-C2-C3-O4 6°; C2-C3-C5-C6 -152°; C3-C5-C6-O7 -67°; C5-C6-O7-H19 53°; C5-C6-C8-C9 -159°; hydrogen bond O7-H···O4 2.01 Å | 0.000
2: C1-C2-C3-O4 0°; C2-C3-C5-C6 107°; C3-C5-C6-O7 -61°; C5-C6-O7-H19 132°; C5-C6-C8-C9 54°; hydrogen bond O7-H···O10 1.96 Å | 0.009
3: C1-C2-C3-O4 -91°; C2-C3-C5-C6 -161°; C3-C5-C6-O7 -65°; C5-C6-O7-H19 56°; C5-C6-C8-C9 -150°; hydrogen bond O7-H···O4 2.03 Å | 0.028
4: C1-C2-C3-O4 101°; C2-C3-C5-C6 132°; C3-C5-C6-O7 -65°; C5-C6-O7-H19 134°; C5-C6-C8-C9 53°; hydrogen bond O7-H···O10 1.96 Å | 0.057